Calculated positions (Å), displacements from the relaxed shape (Å), forces (eV/Å, ±0.009) and work on the way back, half of force times distance (eV), distorted molecules. Atoms in the order of the SMILES, hydrogens last

CS(=O)(=O)[C@@H]1C=C[C@@H](CF)C=C1:

atom x y z dx dy dz Fx Fy Fz work
C1 -0.18 0.16 -2.71 0.00 0.04 0.00 -0.74 -3.55 0.22 0.07
S2 -0.80 1.48 -1.96 0.03 -0.07 -0.04 -0.24 8.27 1.88 0.33
O3 0.01 2.76 -2.24 0.01 0.09 0.02 -1.68 -4.12 0.24 0.19
O4 -2.22 1.61 -2.15 0.02 0.01 0.01 0.50 -0.81 -0.27 0.00
C5 -0.57 1.24 -0.17 0.03 0.01 -0.02 -1.37 -1.84 -0.34 0.03
C6 0.82 1.12 0.21 -0.03 -0.02 0.03 2.70 1.80 -0.67 0.07
C7 1.42 0.04 0.72 0.02 -0.03 -0.03 -1.49 0.46 0.19 0.02
C8 0.64 -1.12 1.14 0.01 0.03 -0.01 -1.19 -1.46 -1.92 0.02
C9 0.74 -1.34 2.58 -0.10 0.08 -0.05 4.55 -3.66 2.16 0.43
F10 0.18 -2.59 2.95 -0.08 0.03 -0.03 -0.35 0.62 -0.40 -0.03
C11 -0.81 -1.02 0.84 0.03 0.02 0.00 -0.43 0.67 -0.89 0.00
C12 -1.35 0.03 0.23 0.04 0.00 -0.04 -0.49 -0.19 0.40 0.02
H13 -0.74 -0.77 -2.38 0.01 -0.01 0.02 0.75 1.09 -0.42 0.01
H14 0.83 0.12 -2.51 -0.05 0.10 -0.04 1.94 -0.36 0.62 0.08
H15 -0.27 0.31 -3.73 0.04 0.02 0.05 -0.47 0.22 -2.05 0.06
H16 -1.10 2.09 0.22 -0.06 -0.05 -0.04 0.10 0.81 -0.01 0.02
H17 1.46 1.98 -0.07 0.00 -0.02 0.01 -0.52 -0.65 0.27 -0.01
H18 2.44 -0.04 0.93 -0.02 -0.11 -0.03 1.36 0.44 0.04 0.04
H19 0.99 -1.98 0.50 -0.05 0.04 -0.12 0.02 0.39 1.30 0.07
H20 1.88 -1.54 2.90 -0.02 -0.05 0.04 -2.11 0.90 -0.71 0.02
H21 0.36 -0.63 3.26 -0.02 0.01 0.02 -0.80 1.22 0.29 -0.02
H22 -1.45 -1.83 1.10 0.01 0.04 -0.03 -0.07 -0.38 0.27 0.01
H23 -2.42 0.04 0.08 0.04 -0.03 0.00 0.02 0.12 -0.19 0.00

Sum of the work: 1.43 eV. Energy above the relaxed shape: 1.47 eV

CO/C=C/C=C/C1CCC1:

atom x y z dx dy dz Fx Fy Fz work
C1 1.10 -2.67 -3.72 0.00 0.00 0.00 1.23 -0.86 -1.62 0.00
O2 -0.25 -2.85 -3.35 0.00 0.00 0.00 3.05 -0.49 -1.92 0.00
C3 -0.36 -2.07 -2.35 0.31 0.06 -0.06 -14.44 -6.17 -1.33 2.38
C4 0.04 -1.27 -1.54 0.00 0.00 0.00 6.43 6.16 4.80 0.00
C5 -0.56 -0.57 -0.42 0.00 0.00 0.00 -0.42 -0.08 0.08 0.00
C6 0.08 0.30 0.36 0.00 0.00 0.00 0.10 -0.10 -0.17 0.00
C7 -0.53 1.03 1.50 0.00 0.00 0.00 -0.08 -0.01 0.01 0.00
C8 -0.40 2.58 1.55 0.00 0.00 0.00 0.03 -0.03 0.01 0.00
C9 -0.25 2.48 3.08 0.00 0.00 0.00 -0.01 -0.02 -0.01 0.00
C10 0.17 1.00 2.88 0.00 0.00 0.00 0.00 0.01 -0.02 0.00
H11 1.27 -3.31 -4.58 0.00 0.00 0.00 0.22 0.03 -0.06 0.00
H12 1.77 -2.96 -2.91 0.00 0.00 0.00 -0.04 -0.04 -0.02 0.00
H13 1.29 -1.63 -3.99 0.00 0.00 0.00 -0.04 -0.06 -0.03 0.00
H14 -1.72 -2.33 -2.08 0.00 0.00 0.00 3.20 0.85 -0.33 0.00
H15 1.08 -1.08 -1.75 0.00 0.00 0.00 0.77 0.84 0.70 0.00
H16 -1.61 -0.78 -0.22 0.00 0.00 0.00 0.00 -0.08 -0.09 0.00
H17 1.13 0.51 0.16 0.00 0.00 0.00 -0.01 0.00 0.00 0.00
H18 -1.58 0.74 1.61 0.00 0.00 0.00 0.00 0.00 0.00 0.00
H19 -1.23 3.17 1.14 0.00 0.00 0.00 0.00 0.00 -0.01 0.00
H20 0.53 2.90 1.08 0.00 0.00 0.00 0.00 0.01 0.00 0.00
H21 -1.21 2.55 3.58 0.00 0.00 0.00 0.02 0.00 -0.01 0.00
H22 0.46 3.15 3.56 0.00 0.00 0.00 0.00 0.00 0.00 0.00
H23 1.25 0.92 2.76 0.00 0.00 0.00 0.01 0.00 0.00 0.00
H24 -0.16 0.26 3.60 0.00 0.00 0.00 0.00 0.00 0.00 0.00

Sum of the work: 2.38 eV. Energy above the relaxed shape: 2.86 eV